Proton affinities of CCC1(F)CC(F)CO1 (computed, gas phase, 298.15 K, ±0.5 kcal/mol):

{"ion_formed": "CCC1(F)CC(F)C[OH+]1", "atom": "O", "proton_affinity_kcal_per_mol": 186.9}